Relaxed molecules, calculated positions (Å). Atoms in the order of the SMILES, hydrogens last

## C/N=C\C=C\C(F)F

Positions:
C1 2.199 1.173 0.997
N2 2.256 0.612 -0.348
C3 1.209 0.055 -0.818
C4 -0.092 -0.100 -0.162
C5 -1.111 -0.710 -0.774
C6 -2.438 -0.877 -0.127
F7 -3.403 -0.286 -0.881
F8 -2.758 -2.198 -0.053
H9 1.975 0.406 1.740
H10 1.445 1.958 1.073
H11 3.166 1.605 1.235
H12 1.281 -0.356 -1.822
H13 -0.225 0.290 0.839
H14 -1.017 -1.114 -1.776
H15 -2.487 -0.459 0.877

Bonds of each atom but hydrogen, with their lengths:
C1: N2 1.458, H9 1.091, H10 1.091, H11 1.086
N2: C1 1.458, C3 1.276
C3: N2 1.276, C4 1.465, H12 1.087
C4: C3 1.465, C5 1.336, H13 1.082
C5: C4 1.336, C6 1.486, H14 1.084
C6: C5 1.486, F7 1.360, F8 1.361, H15 1.089
F7: C6 1.360
F8: C6 1.361

## CC(=O)O[C@@H]([SiH3])C[C@H]1CO1

Positions:
C1 -0.423 0.567 2.800
C2 0.006 0.918 1.412
O3 1.088 1.361 1.099
O4 -0.954 0.664 0.517
C5 -0.540 0.747 -0.871
Si6 0.377 2.352 -1.323
C7 0.262 -0.500 -1.239
C8 -0.389 -1.767 -0.768
C9 0.408 -2.946 -0.432
O10 -0.147 -2.122 0.598
H11 -0.446 -0.519 2.874
H12 -1.426 0.941 2.992
H13 0.285 0.974 3.514
H14 -1.492 0.731 -1.403
H15 -0.111 2.694 -2.683
H16 0.002 3.453 -0.421
H17 1.833 2.169 -1.417
H18 1.264 -0.443 -0.813
H19 0.365 -0.529 -2.328
H20 -1.418 -1.924 -1.075
H21 -0.029 -3.932 -0.511
H22 1.486 -2.891 -0.523

Bonds of each atom but hydrogen, with their lengths:
C1: C2 1.495, H11 1.089, H12 1.088, H13 1.085
C2: C1 1.495, O3 1.210, O4 1.337
O3: C2 1.210
O4: C2 1.337, C5 1.451
C5: O4 1.451, Si6 1.903, C7 1.528, H14 1.091
Si6: C5 1.903, H15 1.485, H16 1.472, H17 1.470
C7: C5 1.528, C8 1.500, H18 1.090, H19 1.094
C8: C7 1.500, C9 1.462, O10 1.432, H20 1.085
C9: C8 1.462, O10 1.431, H21 1.081, H22 1.083
O10: C8 1.432, C9 1.431

## C=C(C)CNC(=O)[C@@H](N)C(C)C

Positions:
C1 -0.917 2.142 -3.637
C2 -0.605 1.100 -2.865
C3 -1.595 0.043 -2.480
C4 0.795 0.919 -2.342
N5 0.841 0.871 -0.895
C6 1.071 -0.271 -0.214
O7 1.266 -1.355 -0.744
C8 1.104 -0.117 1.310
N9 0.570 1.182 1.721
C10 0.464 -1.345 1.973
C11 -1.016 -1.473 1.632
C12 0.676 -1.319 3.482
H13 -0.178 2.889 -3.894
H14 -1.913 2.268 -4.036
H15 -1.252 -0.940 -2.805
H16 -1.703 -0.005 -1.396
H17 -2.572 0.242 -2.917
H18 1.433 1.729 -2.697
H19 1.206 -0.028 -2.689
H20 0.695 1.697 -0.337
H21 2.167 -0.116 1.567
H22 0.933 1.442 2.627
H23 -0.438 1.138 1.813
H24 0.981 -2.209 1.556
H25 -1.597 -0.638 2.032
H26 -1.170 -1.522 0.554
H27 -1.426 -2.382 2.069
H28 0.292 -2.231 3.939
H29 1.734 -1.235 3.734
H30 0.150 -0.479 3.940

Bonds of each atom but hydrogen, with their lengths:
C1: C2 1.334, H13 1.082, H14 1.080
C2: C1 1.334, C3 1.499, C4 1.505
C3: C2 1.499, H15 1.091, H16 1.090, H17 1.089
C4: C2 1.505, N5 1.449, H18 1.090, H19 1.089
N5: C4 1.449, C6 1.349, H20 1.007
C6: N5 1.349, O7 1.222, C8 1.532
O7: C6 1.222
C8: C6 1.532, N9 1.463, C10 1.535, H21 1.094
N9: C8 1.463, H22 1.010, H23 1.013
C10: C8 1.535, C11 1.524, C12 1.524, H24 1.090
C11: C10 1.524, H25 1.093, H26 1.090, H27 1.089
C12: C10 1.524, H28 1.090, H29 1.091, H30 1.092

## C#CC[C@@H]1C=C1C#C

Positions:
C1 -3.315 -0.979 0.649
C2 -2.343 -0.468 0.151
C3 -1.139 0.124 -0.431
C4 0.120 -0.585 0.036
C5 0.822 -0.165 1.287
C6 1.416 0.173 0.178
C7 2.461 0.786 -0.516
C8 3.345 1.307 -1.155
H9 -4.178 -1.420 1.079
H10 -1.208 0.077 -1.520
H11 -1.081 1.179 -0.157
H12 0.168 -1.631 -0.257
H13 0.809 -0.167 2.361
H14 4.124 1.770 -1.706

Bonds of each atom but hydrogen, with their lengths:
C1: C2 1.206, H9 1.060
C2: C1 1.206, C3 1.462
C3: C2 1.462, C4 1.519, H10 1.092, H11 1.092
C4: C3 1.519, C5 1.495, C6 1.508, H12 1.087
C5: C4 1.495, C6 1.303, H13 1.074
C6: C4 1.508, C5 1.303, C7 1.396
C7: C6 1.396, C8 1.209
C8: C7 1.209, H14 1.061